Geometry, computed (gas phase, Å, at the energy minimum):

CC(=O)NC/C=C/CS(C)(=O)=O, C7H13NO3S:

25
CC(=O)NC/C=C/CS(C)(=O)=O
H 1.738 0.940 -1.757
H 2.127 -0.590 1.987
H -0.476 0.420 3.970
N 1.661 0.205 1.594
C 1.520 0.355 -0.870
C 0.424 0.539 2.053
H 3.258 0.647 0.359
H -3.132 0.962 -1.211
C -2.063 0.839 -1.374
C -0.087 -0.264 3.220
O -0.231 1.428 1.536
O -2.172 -1.671 -0.714
H 0.433 -1.240 -0.053
H 2.033 1.899 0.481
C 2.183 0.823 0.396
H -1.510 1.036 -0.458
O -2.546 -1.060 -3.093
C 0.668 -0.664 -0.940
H -0.015 -2.060 -2.448
C -0.109 -1.011 -2.161
H 0.673 -0.900 3.667
H -1.734 1.478 -2.189
H -0.912 -0.883 2.871
S -1.864 -0.848 -1.850
H 0.134 -0.382 -3.016

Rotational constants (GHz): 1.401, 0.479, 0.420

CC(=O)OC/C=C/CC(C)(C)C, C10H18O2:

30
CC(=O)OC/C=C/CC(C)(C)C
H -1.693 0.831 -1.369
H -1.095 -4.392 0.858
O -0.952 -1.677 2.640
H 1.108 3.115 -2.406
C 0.492 1.851 -0.074
H 1.833 -0.372 -1.187
C -0.074 -0.561 2.918
C -0.521 -2.522 1.685
C 1.715 0.505 -1.823
H 2.590 1.146 -1.694
H -1.222 1.029 1.907
H 0.217 2.057 -3.504
H 1.699 0.164 -2.859
H -0.423 2.420 0.110
C -0.265 0.518 1.906
H -0.367 -0.242 3.915
H -2.319 -3.116 0.745
H 0.955 -0.910 2.927
H -0.648 2.981 -2.273
C 0.430 1.264 -1.499
C 0.662 0.826 0.999
H 1.594 0.270 1.016
O 0.551 -2.433 1.142
H 1.327 2.558 -0.037
H -0.653 -0.541 -0.966
C 0.267 2.423 -2.478
H -2.040 -3.901 2.295
C -1.557 -3.563 1.383
H -0.850 -0.045 -2.650
C -0.763 0.320 -1.626

Rotational constants (GHz): 1.568, 0.470, 0.420